Computed isomers (gas phase, 298.15 K, ±1.2 kJ/mol)

C10H8ClN5O5:

{"isomer": "C=Cc1c(/C(=N\\O)[N+](=O)[O-])n[nH]c1C(=O)[C@H](CCl)OC#N", "enthalpy_above_the_lowest_of_these_kj_per_mol": 0}
{"isomer": "C=Cc1c(/C(=N/O)[N+](=O)[O-])n[nH]c1C(=O)[C@H](CCl)OC#N", "enthalpy_above_the_lowest_of_these_kj_per_mol": 0}

C11H13BClN3O5:

{"isomer": "COc1nc(O[C@H](/C=C/Cl)B(O)O)c(C#N)nc1CCO", "enthalpy_above_the_lowest_of_these_kj_per_mol": 0}
{"isomer": "COc1nc(O[C@H](/C=C\\Cl)B(O)O)c(C#N)nc1CCO", "enthalpy_above_the_lowest_of_these_kj_per_mol": 0}

C6H8F5NO2:

{"isomer": "CO/C(COC(F)(F)F)=N\\CC(F)F", "enthalpy_above_the_lowest_of_these_kj_per_mol": 13}
{"isomer": "CO/C(COC(F)(F)F)=N/CC(F)F", "enthalpy_above_the_lowest_of_these_kj_per_mol": 0}

C8H11NO2S:

{"isomer": "CO/C(CO)=N\\Cc1cccs1", "enthalpy_above_the_lowest_of_these_kj_per_mol": 3}
{"isomer": "CO/C(CO)=N/Cc1cccs1", "enthalpy_above_the_lowest_of_these_kj_per_mol": 0}